# Geometry (computed, isolated molecules, Å, at the energy minimum)

23
C11H11Cl
C -0.53 1.03 1.15
C -1.01 -0.20 0.49
C -0.95 -1.82 -1.32
H 3.51 0.95 -0.82
H 0.31 -0.10 -1.21
H -0.54 -2.17 -2.25
H 2.73 0.81 1.51
H -3.36 -2.63 0.92
C 1.96 2.27 -1.29
H 2.44 2.63 -2.19
C 1.96 0.76 0.74
H 0.90 2.40 1.75
C -0.47 -0.66 -0.72
C -1.98 -2.52 -0.71
C -2.07 -0.91 1.06
Cl -2.58 -3.97 -1.45
H 1.76 -0.30 0.58
H -1.30 1.62 1.63
H -2.51 -0.56 1.98
C -2.55 -2.08 0.47
C 2.54 1.34 -0.53
C 0.74 1.46 1.24
H 0.99 2.68 -1.03

Structure: C=CC/C=C\c1ccc(Cl)cc1